**Effects of one substituent, calculated (isolated molecules, 298.15 K, machine-learned potential, ±0.02 eV)**

Bond dissociation enthalpy:

| substituent | molecule | product | bond dissociation enthalpy (eV) |
| --- | --- | --- | --- |
| carbamoyl | CC(CCC(N)=O)P(C)(C)=O | [CH3] + CP(C)(=O)[CH]CCC(N)=O | 3.769 |
| formyl | CC(CCC=O)P(C)(C)=O | [CH3] + CP(C)(=O)[CH]CCC=O | 3.703 |
| nitro | CC(CC[N+](=O)[O-])P(C)(C)=O | [CH3] + CP(C)(=O)[CH]CC[N+](=O)[O-] | 3.722 |
| ethyl | CCCCC(C)P(C)(C)=O | CCCC[CH]P(C)(C)=O + [CH3] | 3.730 |
| aminomethyl | CC(CCCN)P(C)(C)=O | [CH3] + CP(C)(=O)[CH]CCCN | 3.656 |
| amino | CC(CCN)P(C)(C)=O | [CH3] + CP(C)(=O)[CH]CCN | 3.711 |
| vinyl | C=CCCC(C)P(C)(C)=O | C=CCC[CH]P(C)(C)=O + [CH3] | 3.757 |
| H | CCC(C)P(C)(C)=O | CC[CH]P(C)(C)=O + [CH3] | 3.738 |

| substituent | molecule | product | bond dissociation enthalpy (eV) |
| --- | --- | --- | --- |
| nitro | O=CCCc1cccc([N+](=O)[O-])c1 | O=CCCc1c[c]cc([N+](=O)[O-])c1 + [H] | 4.916 |
| benzyl | O=CCCc1cccc(Cc2ccccc2)c1 | O=CCCc1c[c]cc(Cc2ccccc2)c1 + [H] | 4.876 |
| carboxy | O=CCCc1cccc(C(=O)O)c1 | O=CCCc1c[c]cc(C(=O)O)c1 + [H] | 4.897 |
| dimethylamino | CN(C)c1cccc(CCC=O)c1 | CN(C)c1c[c]cc(CCC=O)c1 + [H] | 4.858 |
| ethynyl | C#Cc1cccc(CCC=O)c1 | C#Cc1c[c]cc(CCC=O)c1 + [H] | 4.891 |
| cyclopropyl | O=CCCc1cccc(C2CC2)c1 | O=CCCc1c[c]cc(C2CC2)c1 + [H] | 4.870 |
| ethyl | CCc1cccc(CCC=O)c1 | CCc1c[c]cc(CCC=O)c1 + [H] | 4.870 |
| hydroxymethyl | O=CCCc1cccc(CO)c1 | O=CCCc1c[c]cc(CO)c1 + [H] | 4.877 |
| acetamido | CC(=O)Nc1cccc(CCC=O)c1 | CC(=O)Nc1c[c]cc(CCC=O)c1 + [H] | 4.877 |
| aminomethyl | NCc1cccc(CCC=O)c1 | NCc1c[c]cc(CCC=O)c1 + [H] | 4.859 |
| acetoxy | CC(=O)Oc1cccc(CCC=O)c1 | CC(=O)Oc1c[c]cc(CCC=O)c1 + [H] | 4.895 |
| isopropyl | CC(C)c1cccc(CCC=O)c1 | CC(C)c1c[c]cc(CCC=O)c1 + [H] | 4.868 |

Proton affinity:

| substituent | molecule | product | proton affinity (eV) |
| --- | --- | --- | --- |
| cyanomethyl | N#CCCC(=O)C(=O)O | N#CCCC(=O)C(O)=[OH+] | 7.951 |
| 4-methylphenyl | Cc1ccc(CC(=O)C(=O)O)cc1 | Cc1ccc(CC(=O)C(O)=[OH+])cc1 | 8.404 |
| 2-hydroxyethyl | O=C(O)C(=O)CCCO | O=C(CCCO)C(O)=[OH+] | 8.716 |
| silyl | O=C(O)C(=O)C[SiH3] | O=C(C[SiH3])C(O)=[OH+] | 8.074 |
| acetoxy | CC(=O)OCC(=O)C(=O)O | CC(=O)OCC(=O)C(O)=[OH+] | 8.206 |
| methoxy | COCC(=O)C(=O)O | COCC(=O)C(O)=[OH+] | 8.430 |
| 4-cyanophenyl | N#Cc1ccc(CC(=O)C(=O)O)cc1 | N#Cc1ccc(CC(=O)C(O)=[OH+])cc1 | 7.897 |
| cyclobutyl | O=C(O)C(=O)CC1CCC1 | O=C(CC1CCC1)C(O)=[OH+] | 8.109 |
| carboxy | O=C(O)CC(=O)C(=O)O | O=C(O)CC(=O)C(O)=[OH+] | 8.440 |
| propynyl | CC#CCC(=O)C(=O)O | CC#CCC(=O)C(O)=[OH+] | 8.293 |
| 4-methoxyphenyl | COc1ccc(CC(=O)C(=O)O)cc1 | COc1ccc(CC(=O)C(O)=[OH+])cc1 | 8.439 |
| 4-(trifluoromethyl)phenyl | O=C(O)C(=O)Cc1ccc(C(F)(F)F)cc1 | O=C(Cc1ccc(C(F)(F)F)cc1)C(O)=[OH+] | 8.066 |